# Deprotonation enthalpies, calculated (gas phase, 298.15 K, from a machine-learned potential, ±0.6 kcal/mol)

## CP(CC(=O)Nc1ccccc1[N+](=O)[O-])c1cnsc1

ion formed	atom	deprotonation enthalpy (kcal/mol)
CP(CC(=O)[N-]c1ccccc1[N+](=O)[O-])c1cnsc1	N	338.6
CP([CH-]C(=O)Nc1ccccc1[N+](=O)[O-])c1cnsc1	C	343.6

## CP(CC(=O)c1cncnn1)OB(O)c1c[nH]nc1NO

ion formed	atom	deprotonation enthalpy (kcal/mol)
CP(CC(=O)c1cncnn1)OB(O)c1c[n-]nc1NO	N	331.6
CP(CC(=O)c1cncnn1)OB([O-])c1c[nH]nc1NO	O	336.1
CP([CH-]C(=O)c1cncnn1)OB(O)c1c[nH]nc1NO	C	342.3
CP(CC(=O)c1cncnn1)OB(O)c1c[nH]nc1[N-]O	N	352.0
CP(CC(=O)c1cncnn1)OB(O)c1c[nH]nc1N[O-]	O	359.7

## CP(CC(CC=O)B(O)O)c1nnsn1

ion formed	atom	deprotonation enthalpy (kcal/mol)
CP(CC(CC=O)B([O-])O)c1nnsn1	O	344.5

## CP(CC(N)=O)c1snnc1OCC(C)(C)C

ion formed	atom	deprotonation enthalpy (kcal/mol)
CP(CC([NH-])=O)c1snnc1OCC(C)(C)C	N	350.8
CP([CH-]C(N)=O)c1snnc1OCC(C)(C)C	C	352.4

## CP(CC=NO)c1ncsn1

ion formed	atom	deprotonation enthalpy (kcal/mol)
CP(CC=N[O-])c1ncsn1	O	356.3

## CP(CCCC1CCCN1C#N)C(NO)OC(=O)c1ncsn1

ion formed	atom	deprotonation enthalpy (kcal/mol)
CP(CCCC1CCCN1C#N)C(N[O-])OC(=O)c1ncsn1	O	356.0

## CP(CCCO)C1Cc2cnncc21

ion formed	atom	deprotonation enthalpy (kcal/mol)
CP(CCC[O-])C1Cc2cnncc21	O	360.0